Reaction enthalpies from bond strengths, computed (isolated molecules, 298.15 K, bond dissociation enthalpies in kJ/mol, machine-learned potential, ±2 kJ/mol)

CN=C(C)CC(C)=O + ClCl -> CC(=O)CC(C)=NCCl + Cl
Broken: C-H in CN=C(C)CC(C)=O 365, Cl-Cl in ClCl 242
Formed: C-Cl in CC(=O)CC(C)=NCCl 297, H-Cl in Cl 431
ΔH = 607 - 728 = -121 kJ/mol

CN=C(C)CCO + ClCl -> CN=C(C)CCl + OCCl
Broken: C-C in CN=C(C)CCO 332, Cl-Cl in ClCl 242
Formed: C-Cl in CN=C(C)CCl 306, C-Cl in OCCl 348
ΔH = 574 - 654 = -80 kJ/mol

CN=C(C)CCl + CCl -> C + CC(CCl)=NCCl
Broken: H-C in CN=C(C)CCl 364, C-Cl in CCl 350
Formed: H-C in C 438, C-Cl in CC(CCl)=NCCl 294
ΔH = 714 - 732 = -18 kJ/mol

CN=C(C)CO + BrBr -> OCBr + CN=C(C)Br
Broken: C-C in CN=C(C)CO 363, Br-Br in BrBr 192
Formed: C-Br in OCBr 287, C-Br in CN=C(C)Br 306
ΔH = 555 - 593 = -38 kJ/mol

CN=C(C)COc1ccccc1 + OO -> CN=C(C)COc1cccc(O)c1 + O
Broken: C-H in CN=C(C)COc1ccccc1 470, O-O in OO 210
Formed: C-O in CN=C(C)COc1cccc(O)c1 466, H-O in O 496
ΔH = 680 - 962 = -282 kJ/mol

CN=C(C)F + O -> CO + CC(=N)F
Broken: C-N in CN=C(C)F 348, O-H in O 496
Formed: C-O in CO 384, N-H in CC(=N)F 423
ΔH = 844 - 807 = 37 kJ/mol